# Tautomers, calculated (isolated molecules, 298.15 K, machine-learned potential, ±0.5 kcal/mol)

tautomer A: tautomer B; ΔH (A to B) (kcal/mol); ΔG (A to B) (kcal/mol)
O=CC1=CC(C=C(O)O)C1: O=CC1=CC(CC(=O)O)C1; -25.6; -25.1